Computed bond dissociation enthalpy by substituent (isolated molecules, 298.15 K, ±0.6 kcal/mol):

substituent: molecule, product, bond dissociation enthalpy (kcal/mol)
trifluoromethoxy: O=C(COC(F)(F)F)CC(O)CCl, [CH2]C(=O)COC(F)(F)F + O[CH]CCl, 79.9
nitro: O=C(CC(O)CCl)C[N+](=O)[O-], [CH2]C(=O)C[N+](=O)[O-] + O[CH]CCl, 80.0
trifluoromethyl: O=C(CC(O)CCl)CC(F)(F)F, [CH2]C(=O)CC(F)(F)F + O[CH]CCl, 80.5
2-furyl: O=C(Cc1ccco1)CC(O)CCl, [CH2]C(=O)Cc1ccco1 + O[CH]CCl, 81.4
H: CC(=O)CC(O)CCl, [CH2]C(C)=O + O[CH]CCl, 81.9
benzyl: O=C(CCc1ccccc1)CC(O)CCl, [CH2]C(=O)CCc1ccccc1 + O[CH]CCl, 81.9
trimethylsilyl: C[Si](C)(C)CC(=O)CC(O)CCl, [CH2]C(=O)C[Si](C)(C)C + O[CH]CCl, 83.1